One bond to hydrogen stretched or pressed, calculated positions (pm) and forces (nN, ±0.014). Atoms in the order of the SMILES, hydrogens last

molecule                    bond     relaxed length (pm)  length (pm)  force on H, away from its neighbour (nN)  energy above the relaxed shape (zJ)
FC(F)(F)Oc1cccc(CC2CCC2)c1  C15–H28  108.7                100.0        5.965                                     24
COc1ccc(CBc2ccco2)cc1       C4–H19   107.9                99.3         6.334                                     25
CS(=O)(=O)/C=N\CCC(=O)O     C8–H18   109.2                96.1         10.031                                    57
Cc1ccc(/C=N/CO)cc1          C6–H17   109.6                131.5        -5.887                                    79
CC(C)CC(=O)CP(C)C           C3–H16   109.0                119.8        -4.187                                    25
C#CCC[C@H]([SiH3])C=O       C3–H11   109.0                119.9        -4.218                                    26

## FC(F)(F)Oc1cccc(CC2CCC2)c1

{"atoms": ["F", "C", "F", "F", "O", "C", "C", "C", "C", "C", "C", "C", "C", "C", "C", "C", "H", "H", "H", "H", "H", "H", "H", "H", "H", "H", "H", "H", "H"],
 "positions": [[307.4, 132.0, -369.2], [256.0, 10.3, -350.7], [325.5, -75.7, -422.7], [131.1, 13.5, -397.6], [261.9, -29.4, -222.3], [193.4, 50.6, -129.7], [261.8, 152.5, -65.8], [194.0, 226.8, 30.3], [61.4, 198.3, 60.5], [-6.5, 95.0, -4.4], [-147.9, 60.2, 33.1], [-152.7, -39.2, 147.9], [-289.1, -99.6, 188.3], [-216.5, -233.4, 214.4], [-101.6, -183.2, 124.1], [61.4, 20.6, -100.6], [364.8, 172.5, -91.2], [245.1, 307.0, 81.5], [9.6, 256.8, 135.3], [-199.3, 17.1, -53.1], [-202.0, 150.9, 61.1], [-103.2, 3.1, 235.6], [-343.3, -53.3, 270.5], [-354.8, -106.9, 101.6], [-184.6, -241.6, 318.1], [-267.3, -325.2, 185.5], [-117.8, -212.9, 20.3], [-7.5, -204.9, 150.1], [12.5, -60.3, -153.2]],
 "forces": [[0.004, 0.016, 0.008], [-0.015, -0.002, 0.035], [0.014, -0.017, -0.017], [-0.008, 0.003, 0.0], [0.021, -0.011, -0.032], [0.004, 0.01, -0.009], [-0.041, -0.023, 0.007], [0.068, 0.039, 0.016], [-0.034, -0.044, -0.022], [-0.037, 0.029, 0.031], [0.015, 0.038, -0.002], [-0.099, -0.04, -0.028], [-0.004, 0.047, 0.097], [-0.078, 0.004, -0.09], [-5.342, 1.177, -1.564], [0.003, -0.014, -0.013], [0.019, 0.005, -0.001], [-0.02, -0.011, -0.013], [-0.004, 0.004, 0.007], [-0.005, -0.001, 0.003], [0.008, -0.008, -0.01], [0.005, -0.006, 0.0], [-0.006, -0.003, -0.019], [-0.007, -0.002, -0.022], [0.022, 0.007, 0.022], [0.011, 0.029, 0.018], [-0.107, 0.037, -0.003], [5.603, -1.275, 1.601], [0.01, 0.01, 0.002]]}

## COc1ccc(CBc2ccco2)cc1

{"atoms": ["C", "O", "C", "C", "C", "C", "C", "B", "C", "C", "C", "C", "O", "C", "C", "H", "H", "H", "H", "H", "H", "H", "H", "H", "H", "H", "H", "H"],
 "positions": [[-111.5, 432.9, -183.4], [-176.0, 321.7, -124.7], [-98.3, 237.0, -51.9], [38.1, 253.9, -30.5], [107.3, 161.0, 47.0], [43.4, 51.9, 104.9], [120.4, -50.6, 185.9], [166.1, -148.5, 72.5], [84.4, -270.8, 32.9], [99.1, -362.2, -68.5], [-7.4, -455.5, -58.7], [-80.9, -415.1, 48.5], [-28.5, -305.2, 105.4], [-93.5, 35.7, 80.2], [-163.8, 127.0, 3.8], [-188.7, 488.3, -235.7], [-34.9, 401.2, -254.3], [-66.1, 496.9, -107.4], [87.0, 331.2, -69.1], [213.4, 175.2, 63.5], [203.4, -2.2, 237.2], [54.6, -96.7, 259.4], [262.4, -124.2, 6.5], [178.3, -360.6, -141.3], [-27.6, -540.5, -121.4], [-170.0, -454.2, 94.3], [-145.1, -49.6, 122.4], [-269.8, 115.3, -14.1]],
 "forces": [[0.039, -0.01, 0.075], [0.003, 0.012, -0.028], [-0.054, -0.151, 0.103], [-3.037, -4.668, 2.32], [-0.092, -0.125, 0.073], [0.063, 0.043, -0.004], [0.031, -0.019, 0.005], [-0.02, -0.004, 0.003], [-0.047, -0.02, 0.021], [0.025, -0.004, -0.01], [-0.026, -0.003, 0.005], [0.013, -0.022, -0.01], [0.038, 0.034, -0.019], [-0.017, 0.022, -0.006], [-0.054, 0.012, -0.025], [0.007, 0.0, -0.015], [0.009, -0.002, -0.001], [-0.013, -0.02, -0.022], [3.111, 4.932, -2.472], [0.008, 0.005, -0.007], [-0.022, -0.008, -0.017], [0.003, -0.001, 0.006], [0.011, 0.005, 0.003], [0.003, 0.001, -0.006], [0.009, 0.016, 0.01], [-0.018, -0.007, 0.008], [-0.003, -0.015, 0.002], [0.029, -0.004, 0.006]]}

## CS(=O)(=O)/C=N\CCC(=O)O

{"atoms": ["C", "S", "O", "O", "C", "N", "C", "C", "C", "O", "O", "H", "H", "H", "H", "H", "H", "H", "H", "H"],
 "positions": [[243.2, -8.2, -48.5], [161.6, -160.4, -84.0], [227.4, -222.9, -194.9], [142.2, -231.7, 39.0], [0.8, -107.6, -148.3], [-102.9, -75.1, -84.5], [-109.6, -71.2, 60.9], [-192.2, 49.0, 102.2], [-120.6, 178.2, 75.1], [-3.4, 189.0, 48.7], [-202.4, 284.2, 85.9], [255.9, 46.9, -141.3], [183.8, 48.6, 22.6], [339.9, -35.8, -6.9], [-0.2, -109.4, -257.1], [-161.1, -162.2, 91.9], [-12.4, -70.2, 109.7], [-210.7, 46.0, 196.5], [-288.0, 50.5, 50.5], [-148.4, 362.6, 69.4]],
 "forces": [[-0.02, 0.044, -0.052], [-0.027, 0.033, 0.082], [0.029, -0.036, -0.048], [0.005, -0.002, -0.024], [-0.045, 0.028, 0.001], [0.081, -0.076, -0.073], [-0.003, 0.077, -0.125], [1.824, 0.303, -9.311], [0.116, -0.02, -0.227], [-0.041, 0.028, 0.029], [0.01, 0.056, 0.005], [-0.001, -0.028, 0.036], [0.006, -0.006, -0.003], [0.017, -0.009, 0.01], [-0.003, -0.001, 0.022], [-0.011, -0.006, 0.009], [-0.01, 0.0, -0.004], [-1.936, -0.36, 9.836], [0.035, 0.011, -0.177], [-0.025, -0.036, 0.018]]}

## Cc1ccc(/C=N/CO)cc1

{"atoms": ["C", "C", "C", "C", "C", "C", "N", "C", "O", "C", "C", "H", "H", "H", "H", "H", "H", "H", "H", "H", "H", "H"],
 "positions": [[-3.8, -14.8, -398.3], [-12.3, -14.7, -248.4], [101.4, 11.7, -171.1], [95.4, 13.3, -32.9], [-25.8, -11.6, 32.2], [-36.1, -10.8, 178.5], [62.8, 13.6, 254.7], [37.9, 10.4, 397.1], [76.6, 132.2, 455.8], [-139.2, -38.0, -43.9], [-132.5, -39.6, -182.9], [-94.3, -55.5, -442.8], [80.8, -74.1, -432.5], [9.7, 86.5, -436.4], [195.7, 30.8, -220.9], [183.4, 33.2, 26.5], [-155.3, -36.8, 227.6], [-67.9, -3.0, 421.3], [95.2, -72.9, 438.7], [163.2, 153.9, 420.5], [-233.4, -57.8, 5.9], [-221.5, -60.7, -240.7]],
 "forces": [[0.025, 0.044, -0.009], [-0.023, -0.009, 0.017], [-0.035, -0.008, -0.007], [0.071, 0.019, 0.046], [-0.491, -0.142, 0.058], [-4.091, -0.851, 2.187], [-1.041, -0.239, -0.124], [0.193, 0.073, 0.155], [-0.031, -0.025, -0.014], [-0.034, -0.011, -0.039], [0.071, 0.013, 0.018], [-0.029, -0.014, -0.004], [0.007, -0.006, -0.005], [-0.001, -0.018, 0.016], [0.004, 0.001, 0.024], [0.009, 0.005, -0.001], [5.319, 1.154, -2.244], [0.016, 0.002, -0.092], [0.008, -0.001, -0.007], [0.029, 0.002, 0.021], [0.039, 0.013, 0.011], [-0.011, 0.0, -0.008]]}

## CC(C)CC(=O)CP(C)C

{"atoms": ["C", "C", "C", "C", "C", "O", "C", "P", "C", "C", "H", "H", "H", "H", "H", "H", "H", "H", "H", "H", "H", "H", "H", "H", "H", "H", "H"],
 "positions": [[193.5, -52.5, 311.9], [174.6, 5.7, 172.3], [237.8, -84.9, 67.4], [26.4, 26.1, 143.9], [-3.3, 106.0, 18.9], [79.7, 176.4, -34.8], [-142.0, 91.8, -37.9], [-147.1, -56.3, -150.1], [-59.4, 14.6, -294.5], [-320.3, -39.3, -208.4], [299.3, -65.9, 334.3], [145.1, -150.0, 319.6], [150.6, 12.4, 388.4], [223.1, 103.3, 167.6], [229.2, -42.1, -32.4], [354.1, -101.9, 90.5], [189.1, -182.7, 67.3], [-21.6, 80.0, 226.3], [-25.2, -70.2, 136.8], [-214.4, 73.9, 41.9], [-168.7, 181.8, -93.4], [-62.6, -56.8, -376.7], [-104.4, 108.6, -326.6], [44.8, 32.9, -268.8], [-341.5, 61.7, -243.7], [-337.0, -109.5, -290.1], [-389.2, -64.5, -127.9]],
 "forces": [[-0.012, 0.034, 0.026], [0.189, 0.01, 0.106], [3.583, -0.517, 0.739], [0.012, -0.03, -0.066], [-0.013, 0.0, -0.014], [-0.012, -0.013, 0.015], [-0.02, 0.018, 0.036], [-0.012, -0.039, 0.001], [0.007, 0.019, -0.009], [0.028, 0.002, 0.012], [-0.005, -0.001, -0.011], [-0.009, -0.023, 0.006], [0.004, -0.005, -0.024], [-0.007, -0.012, -0.008], [0.154, -0.008, 0.023], [-4.062, 0.582, -0.835], [0.161, -0.014, 0.038], [0.015, -0.002, 0.012], [-0.007, 0.0, -0.009], [0.021, -0.001, -0.027], [0.002, 0.006, 0.0], [0.007, 0.002, 0.002], [0.005, -0.008, -0.008], [-0.014, -0.008, 0.002], [-0.005, 0.017, -0.006], [-0.011, -0.009, -0.013], [-0.001, 0.0, 0.01]]}

## C#CCC[C@H]([SiH3])C=O

{"atoms": ["C", "C", "C", "C", "C", "Si", "C", "O", "H", "H", "H", "H", "H", "H", "H", "H", "H", "H"],
 "positions": [[-55.0, 90.6, 306.2], [30.4, 80.5, 221.7], [130.8, 65.3, 116.4], [91.0, -41.0, 13.4], [-40.1, -8.3, -57.7], [-100.9, -155.5, -159.7], [-30.4, 111.6, -146.7], [73.6, 160.0, -185.0], [-128.9, 100.5, 381.8], [226.2, 38.1, 161.7], [147.2, 170.4, 61.1], [82.9, -137.5, 63.6], [170.6, -48.6, -60.6], [-120.2, 10.8, 14.7], [-132.7, -266.0, -67.3], [5.4, -197.5, -252.9], [-221.5, -118.1, -236.0], [-126.9, 154.3, -179.4]],
 "forces": [[-0.052, -0.005, 0.046], [0.145, 0.106, -0.198], [0.399, 3.294, -1.69], [0.034, 0.208, -0.062], [-0.008, 0.017, -0.009], [0.003, -0.014, 0.021], [0.042, -0.032, 0.011], [-0.024, -0.005, -0.027], [0.015, -0.003, -0.007], [0.037, 0.122, -0.058], [-0.567, -3.689, 1.966], [-0.006, -0.012, 0.045], [0.007, -0.009, -0.009], [0.001, -0.001, -0.004], [0.009, 0.015, -0.017], [-0.001, 0.001, -0.001], [-0.012, -0.002, -0.007], [-0.023, 0.012, -0.001]]}